Bond dissociation enthalpies (computed, gas phase, 298.15 K, ±2 kJ/mol)

CSCNC(=O)c1cccc(C(F)(F)F)c1:

| bond | radicals formed | bond dissociation enthalpy (kJ/mol) |
| --- | --- | --- |
| C-S | C[S] + [CH2]NC(=O)c1cccc(C(F)(F)F)c1 | 281.3 |
| C-S | [CH3] + O=C(NC[S])c1cccc(C(F)(F)F)c1 | 314.8 |
| C-N | [CH2]SC + [NH]C(=O)c1cccc(C(F)(F)F)c1 | 369.1 |
| C-H | CS[CH]NC(=O)c1cccc(C(F)(F)F)c1 + [H] | 383.7 |
| C-H | [CH2]SCNC(=O)c1cccc(C(F)(F)F)c1 + [H] | 395.8 |
| C-N | CSC[NH] + O=[C]c1cccc(C(F)(F)F)c1 | 406.9 |
| C-C | CSCN[C]=O + FC(F)(F)c1c[c]ccc1 | 424.1 |
| N-H | CSC[N]C(=O)c1cccc(C(F)(F)F)c1 + [H] | 441.3 |
| C-C | CSCNC(=O)c1c[c]ccc1 + F[C](F)F | 460.5 |
| C-H | CSCNC(=O)c1[c]ccc(C(F)(F)F)c1 + [H] | 466.5 |
| C-H | CSCNC(=O)c1[c]c(C(F)(F)F)ccc1 + [H] | 469.3 |
| C-H | CSCNC(=O)c1c[c]cc(C(F)(F)F)c1 + [H] | 474.7 |
| C-H | CSCNC(=O)c1cc[c]c(C(F)(F)F)c1 + [H] | 478.5 |
| C-F | CSCNC(=O)c1cccc([C](F)F)c1 + [F] | 498.5 |

N#CC1CCC(S)CC1:

| bond | radicals formed | bond dissociation enthalpy (kJ/mol) |
| --- | --- | --- |
| C-S | N#CC1CC[CH]CC1 + [SH] | 312.7 |
| S-H | N#CC1CCC([S])CC1 + [H] | 368.4 |
| C-H | N#C[C]1CCC(S)CC1 + [H] | 380.5 |
| C-H | N#CC1CC[C](S)CC1 + [H] | 390.8 |
| C-H | N#CC1C[CH]C(S)CC1 + [H] | 417.1 |
| C-H | N#CC1[CH]CC(S)CC1 + [H] | 420.4 |
| C-C | [C]#N + SC1CC[CH]CC1 | 503.2 |

COC(=O)C=CC(C=O)C=O:

| bond | radicals formed | bond dissociation enthalpy (kJ/mol) |
| --- | --- | --- |
| C-C | COC(=O)C=C[CH]C=O + [CH]=O | 254.6 |
| C-H | COC(=O)C=C[C](C=O)C=O + [H] | 316.7 |
| C-O | [CH3] + [O]C(=O)C=CC(C=O)C=O | 374.3 |
| C-H | COC(=O)C=CC([C]=O)C=O + [H] | 377.4 |
| C-C | [CH]=CC(=O)OC + O=C[CH]C=O | 380.2 |
| C-H | [CH2]OC(=O)C=CC(C=O)C=O + [H] | 418.8 |
| C-O | C[O] + O=[C]C=CC(C=O)C=O | 427.7 |
| C-C | CO[C]=O + [CH]=CC(C=O)C=O | 447.7 |
| C-H | COC(=O)C=[C]C(C=O)C=O + [H] | 457.9 |
| C-H | COC(=O)[C]=CC(C=O)C=O + [H] | 469.9 |

COC(=O)c1cccc(C(=O)CNC(C)=O)c1:

| bond | radicals formed | bond dissociation enthalpy (kJ/mol) |
| --- | --- | --- |
| C-C | COC(=O)c1cccc([C]=O)c1 + [CH2]NC(C)=O | 333.9 |
| C-H | COC(=O)c1cccc(C(=O)[CH]NC(C)=O)c1 + [H] | 338.1 |
| C-O | [CH3] + CC(=O)NCC(=O)c1cccc(C([O])=O)c1 | 371.7 |
| C-C | COC(=O)c1cccc(C(=O)CN[C]=O)c1 + [CH3] | 373.4 |
| C-N | [CH2]C(=O)c1cccc(C(=O)OC)c1 + CC([NH])=O | 382.3 |
| C-N | COC(=O)c1cccc(C(=O)C[NH])c1 + C[C]=O | 408.6 |
| C-H | [CH2]C(=O)NCC(=O)c1cccc(C(=O)OC)c1 + [H] | 413.2 |
| C-H | [CH2]OC(=O)c1cccc(C(=O)CNC(C)=O)c1 + [H] | 416.2 |
| C-C | COC(=O)c1c[c]ccc1 + CC(=O)NC[C]=O | 422.6 |
| C-O | C[O] + CC(=O)NCC(=O)c1cccc([C]=O)c1 | 424.7 |
| C-C | CO[C]=O + CC(=O)NCC(=O)c1c[c]ccc1 | 450.7 |
| N-H | COC(=O)c1cccc(C(=O)C[N]C(C)=O)c1 + [H] | 462.0 |
| C-H | COC(=O)c1cc[c]c(C(=O)CNC(C)=O)c1 + [H] | 471.5 |
| C-H | COC(=O)c1[c]c(C(=O)CNC(C)=O)ccc1 + [H] | 473.6 |
| C-H | COC(=O)c1c[c]cc(C(=O)CNC(C)=O)c1 + [H] | 473.9 |
| C-H | COC(=O)c1[c]ccc(C(=O)CNC(C)=O)c1 + [H] | 478.0 |

NCC1NC1Cl:

| bond | radicals formed | bond dissociation enthalpy (kJ/mol) |
| --- | --- | --- |
| C-N | [NH2] + [CH2]C1NC1Cl | 352.8 |
| C-H | N[CH]C1NC1Cl + [H] | 371.8 |
| C-Cl | NCC1[CH]N1 + [Cl] | 375.9 |
| C-C | [CH2]N + ClC1[CH]N1 | 381.4 |
| N-H | NCC1[N]C1Cl + [H] | 407.5 |
| N-H | [NH]CC1NC1Cl + [H] | 423.1 |
| C-H | NCC1N[C]1Cl + [H] | 430.2 |
| C-H | NC[C]1NC1Cl + [H] | 431.5 |

Cc1ccc(N2CC2)cc1:

| bond | radicals formed | bond dissociation enthalpy (kJ/mol) |
| --- | --- | --- |
| C-H | [CH2]c1ccc(N2CC2)cc1 + [H] | 371.0 |
| C-N | Cc1cc[c]cc1 + C1C[N]1 | 395.7 |
| C-C | [CH3] + [c]1ccc(N2CC2)cc1 | 433.1 |
| C-H | Cc1ccc(N2[CH]C2)cc1 + [H] | 437.0 |
| C-H | Cc1[c]cc(N2CC2)cc1 + [H] | 470.0 |
| C-H | Cc1c[c]c(N2CC2)cc1 + [H] | 474.7 |

Nc1ccc(NC(=S)NCCO)cc1:

| bond | radicals formed | bond dissociation enthalpy (kJ/mol) |
| --- | --- | --- |
| C-N | [NH]c1ccc(N)cc1 + OCCN[C]=S | 317.4 |
| C-C | [CH2]NC(=S)Nc1ccc(N)cc1 + [CH2]O | 345.3 |
| C-N | [NH]C(=S)Nc1ccc(N)cc1 + [CH2]CO | 352.9 |
| N-H | Nc1ccc([N]C(=S)NCCO)cc1 + [H] | 365.7 |
| N-H | [NH]c1ccc(NC(=S)NCCO)cc1 + [H] | 378.8 |
| C-N | Nc1ccc(N[C]=S)cc1 + [NH]CCO | 382.6 |
| C-H | Nc1ccc(NC(=S)NC[CH]O)cc1 + [H] | 386.7 |
| C-H | Nc1ccc(NC(=S)N[CH]CO)cc1 + [H] | 391.5 |
| C-N | Nc1cc[c]cc1 + [NH]C(=S)NCCO | 406.0 |
| C-O | [CH2]CNC(=S)Nc1ccc(N)cc1 + [OH] | 406.2 |
| N-H | Nc1ccc(NC(=S)[N]CCO)cc1 + [H] | 417.5 |
| O-H | Nc1ccc(NC(=S)NCC[O])cc1 + [H] | 438.6 |
| C-N | [NH2] + OCCNC(=S)Nc1cc[c]cc1 | 440.1 |
| C-H | Nc1c[c]c(NC(=S)NCCO)cc1 + [H] | 471.2 |
| C-H | Nc1[c]cc(NC(=S)NCCO)cc1 + [H] | 474.6 |